Calculated electron affinities of radicals (gas phase, 298.15 K, ±0.5 kcal/mol)

{"radical": "CN(C)C1CN(C[NH])CCO1", "anion": "CN(C)C1CN(C[NH-])CCO1", "electron_affinity_kcal_per_mol": 28.3}